# Conformers of CC(=O)Oc1nc(C(F)(F)F)c[nH]1, calculated (gas phase, atoms numbered as in the SMILES, hydrogens last, ±0.1 kcal/mol)

conformer: shape | ΔE (kcal/mol)
1: C1-C2-O4-C5 -179°; C2-O4-C5-N6 -180°; N6-C7-C8-F9 60°; hydrogen bond N13-H···O3 2.02 Å | 0.00
2: C1-C2-O4-C5 -179°; C2-O4-C5-N6 178°; N6-C7-C8-F9 180°; hydrogen bond N13-H···O3 2.02 Å | 0.41